# Bonds broken and formed, calculated (gas phase, 298.15 K, bond dissociation enthalpies in kJ/mol, machine-learned potential, ±2 kJ/mol)

CC(C)C1CCN(C=O)C1 + chlorine, ClCl → CC(C)C1CCN(C=O)C1Cl + hydrogen chloride, Cl; broken C-H in CC(C)C1CCN(C=O)C1 386, Cl-Cl in chlorine, ClCl 242; formed C-Cl in CC(C)C1CCN(C=O)C1Cl 336, H-Cl in hydrogen chloride, Cl 431; ΔH 628 - 767 = -139 kJ/mol

CC(C)C1CCN(CN)C1 + hydrogen chloride, Cl → chloromethane, CCl + CCC1CCN(CN)C1; broken C-C in CC(C)C1CCN(CN)C1 370, Cl-H in hydrogen chloride, Cl 431; formed C-Cl in chloromethane, CCl 350, C-H in CCC1CCN(CN)C1 413; ΔH 801 - 763 = 38 kJ/mol

CC(C)C1CCN(Cl)C1 + bromine, BrBr → ClN1CCC(Br)C1 + CC(C)Br; broken C-C in CC(C)C1CCN(Cl)C1 360, Br-Br in bromine, BrBr 192; formed C-Br in ClN1CCC(Br)C1 285, C-Br in CC(C)Br 298; ΔH 552 - 583 = -31 kJ/mol

CC(C)C1CCN(F)C1 + hydrogen chloride, Cl → CC(C)C1CCN(Cl)C1 + hydrogen fluoride, F; broken N-F in CC(C)C1CCN(F)C1 289, Cl-H in hydrogen chloride, Cl 431; formed N-Cl in CC(C)C1CCN(Cl)C1 233, F-H in hydrogen fluoride, F 570; ΔH 720 - 803 = -83 kJ/mol

CC(C)C1CCN(N(C)C)C1 + hydrogen bromide, Br → bromomethane, CBr + CCC1CCN(N(C)C)C1; broken C-C in CC(C)C1CCN(N(C)C)C1 371, Br-H in hydrogen bromide, Br 365; formed C-Br in bromomethane, CBr 294, C-H in CCC1CCN(N(C)C)C1 414; ΔH 736 - 708 = 28 kJ/mol

CC(C)C1CCN(S(C)(=O)=O)C1 + chlorine, ClCl → CS(=O)(=O)N1CCC(Cl)C1 + CC(C)Cl; broken C-C in CC(C)C1CCN(S(C)(=O)=O)C1 362, Cl-Cl in chlorine, ClCl 242; formed C-Cl in CS(=O)(=O)N1CCC(Cl)C1 353, C-Cl in CC(C)Cl 357; ΔH 604 - 710 = -106 kJ/mol